**Proton affinities (calculated, gas phase, 298.15 K, ±0.6 kcal/mol)**

CC(=O)Oc1ccccc1Cc1ccccc1:

ion formed: atom | proton affinity (kcal/mol)
CC(=[OH+])Oc1ccccc1Cc1ccccc1: O | 206.7
CC(=O)[OH+]c1ccccc1Cc1ccccc1: O | 190.1

C#Cc1cnc(C2CC2)cn1:

C#Cc1cnc(C2CC2)c[nH+]1: N | 217.2
C#Cc1c[nH+]c(C2CC2)cn1: N | 215.0